Bond dissociation enthalpy by substituent (computed, isolated molecules, 298.15 K, ±2 kJ/mol):

{"substituent": "aminomethyl", "molecule": "NCc1nc([N+](=O)[O-])co1", "product": "NCc1nc([N+](=O)[O-])[c]o1 + [H]", "bond_dissociation_enthalpy_kj_per_mol": 516}
{"substituent": "isopropyl", "molecule": "CC(C)c1nc([N+](=O)[O-])co1", "product": "CC(C)c1nc([N+](=O)[O-])[c]o1 + [H]", "bond_dissociation_enthalpy_kj_per_mol": 516}
{"substituent": "benzyl", "molecule": "O=[N+]([O-])c1coc(Cc2ccccc2)n1", "product": "O=[N+]([O-])c1[c]oc(Cc2ccccc2)n1 + [H]", "bond_dissociation_enthalpy_kj_per_mol": 517}
{"substituent": "vinyl", "molecule": "C=Cc1nc([N+](=O)[O-])co1", "product": "C=Cc1nc([N+](=O)[O-])[c]o1 + [H]", "bond_dissociation_enthalpy_kj_per_mol": 517}
{"substituent": "phenyl", "molecule": "O=[N+]([O-])c1coc(-c2ccccc2)n1", "product": "O=[N+]([O-])c1[c]oc(-c2ccccc2)n1 + [H]", "bond_dissociation_enthalpy_kj_per_mol": 518}
{"substituent": "formyl", "molecule": "O=Cc1nc([N+](=O)[O-])co1", "product": "O=Cc1nc([N+](=O)[O-])[c]o1 + [H]", "bond_dissociation_enthalpy_kj_per_mol": 519}
{"substituent": "acetoxy", "molecule": "CC(=O)Oc1nc([N+](=O)[O-])co1", "product": "CC(=O)Oc1nc([N+](=O)[O-])[c]o1 + [H]", "bond_dissociation_enthalpy_kj_per_mol": 519}
{"substituent": "hydroxymethyl", "molecule": "O=[N+]([O-])c1coc(CO)n1", "product": "O=[N+]([O-])c1[c]oc(CO)n1 + [H]", "bond_dissociation_enthalpy_kj_per_mol": 519}
{"substituent": "mercapto", "molecule": "O=[N+]([O-])c1coc(S)n1", "product": "O=[N+]([O-])c1[c]oc(S)n1 + [H]", "bond_dissociation_enthalpy_kj_per_mol": 520}
{"substituent": "trifluoromethyl", "molecule": "O=[N+]([O-])c1coc(C(F)(F)F)n1", "product": "O=[N+]([O-])c1[c]oc(C(F)(F)F)n1 + [H]", "bond_dissociation_enthalpy_kj_per_mol": 521}
{"substituent": "hydroxy", "molecule": "O=[N+]([O-])c1coc(O)n1", "product": "O=[N+]([O-])c1[c]oc(O)n1 + [H]", "bond_dissociation_enthalpy_kj_per_mol": 522}
{"substituent": "cyano", "molecule": "N#Cc1nc([N+](=O)[O-])co1", "product": "N#Cc1nc([N+](=O)[O-])[c]o1 + [H]", "bond_dissociation_enthalpy_kj_per_mol": 522}